Geometry (calculated, gas phase, Å, at the energy minimum)

CCO[C@]1(C[C@H]2CCC[C@H]3SCC[C@]23C)CSCN1, C15H27NOS2

Rotational constants (GHz): 0.555, 0.179, 0.154

46
CCO[C@]1(C[C@H]2CCC[C@H]3SCC[C@]23C)CSCN1 C15H27NOS2
C -2.359 0.728 -3.661
C -2.202 0.011 -2.342
O -0.907 -0.581 -2.343
C -0.621 -1.467 -1.278
C -0.609 -0.803 0.099
C 0.483 0.249 0.324
C 0.142 1.593 -0.342
C 1.198 2.674 -0.108
C 1.557 2.844 1.370
C 1.937 1.478 1.903
S 2.539 1.432 3.617
C 1.975 -0.293 3.855
C 1.402 -0.765 2.513
C 0.791 0.457 1.821
C -0.451 0.904 2.597
C 0.747 -2.075 -1.651
S 0.419 -3.530 -2.685
C -1.400 -3.329 -2.470
N -1.613 -2.537 -1.284
H -1.591 1.492 -3.775
H -2.269 0.026 -4.488
H -3.336 1.207 -3.714
H -2.962 -0.761 -2.214
H -2.292 0.717 -1.512
H -0.479 -1.611 0.824
H -1.594 -0.374 0.291
H 1.413 -0.117 -0.128
H 0.018 1.432 -1.412
H -0.824 1.941 0.035
H 0.850 3.620 -0.524
H 2.106 2.406 -0.655
H 2.388 3.543 1.477
H 0.719 3.252 1.937
H 2.746 1.095 1.272
H 2.810 -0.908 4.179
H 1.215 -0.304 4.634
H 0.676 -1.563 2.678
H 2.206 -1.164 1.889
H -0.185 1.220 3.605
H -0.960 1.738 2.119
H -1.161 0.080 2.673
H 1.281 -2.386 -0.754
H 1.342 -1.347 -2.196
H -1.798 -2.808 -3.337
H -1.866 -4.305 -2.378
H -1.478 -3.111 -0.461

CCO[C@]1(C[C@@H]2CCC[C@H]3SCC[C@]23C)CSCN1, C15H27NOS2

Rotational constants (GHz): 0.570, 0.170, 0.161

46
CCO[C@]1(C[C@@H]2CCC[C@H]3SCC[C@]23C)CSCN1 C15H27NOS2
C -0.598 4.070 1.430
C -0.671 2.612 1.035
O 0.473 1.897 1.506
C 1.379 1.441 0.518
C 0.743 0.439 -0.461
C -0.221 -0.575 0.156
C 0.504 -1.524 1.130
C -0.310 -2.765 1.491
C -0.653 -3.616 0.249
C -0.460 -2.791 -1.016
S -1.192 -3.543 -2.505
C -1.636 -1.928 -3.235
C -0.996 -0.863 -2.345
C -1.049 -1.379 -0.901
C -2.515 -1.418 -0.453
C 2.563 0.856 1.339
S 3.949 2.023 1.236
C 2.844 3.289 0.513
N 1.848 2.584 -0.259
H 0.203 4.573 0.892
H -0.417 4.162 2.500
H -1.539 4.569 1.195
H -1.543 2.140 1.492
H -0.759 2.520 -0.047
H 1.557 -0.076 -0.982
H 0.214 1.026 -1.213
H -0.943 -0.005 0.744
H 1.453 -1.843 0.688
H 0.752 -0.976 2.038
H 0.245 -3.363 2.213
H -1.226 -2.453 1.995
H -0.015 -4.500 0.202
H -1.681 -3.973 0.298
H 0.610 -2.686 -1.207
H -1.265 -1.878 -4.255
H -2.720 -1.837 -3.257
H 0.042 -0.729 -2.653
H -1.509 0.094 -2.460
H -2.942 -0.416 -0.528
H -3.109 -2.095 -1.066
H -2.611 -1.738 0.582
H 2.894 -0.097 0.938
H 2.248 0.725 2.370
H 3.424 3.965 -0.108
H 2.362 3.843 1.314
H 2.272 2.242 -1.114

CCO[C@]1(C[C@@H]2CCC[C@H]3SCC[C@@]23C)CSCN1, C15H27NOS2

Rotational constants (GHz): 0.508, 0.195, 0.173

46
CCO[C@]1(C[C@@H]2CCC[C@H]3SCC[C@@]23C)CSCN1 C15H27NOS2
C -4.000 2.779 0.975
C -2.977 1.673 1.070
O -2.627 1.315 -0.261
C -1.800 0.167 -0.404
C -0.456 0.382 0.314
C 0.785 -0.341 -0.220
C 0.627 -1.864 -0.245
C 1.843 -2.550 -0.854
C 3.109 -2.180 -0.099
C 3.293 -0.673 0.019
S 3.721 0.092 -1.588
C 2.852 1.652 -1.217
C 2.424 1.553 0.244
C 2.064 0.093 0.548
C 1.941 -0.115 2.057
C -1.703 -0.001 -1.938
S -3.042 -1.118 -2.440
C -3.630 -1.270 -0.703
N -2.514 -0.971 0.160
H -4.886 2.431 0.447
H -3.591 3.631 0.433
H -4.294 3.109 1.970
H -3.376 0.805 1.596
H -2.092 2.020 1.613
H -0.613 0.119 1.362
H -0.277 1.457 0.280
H 0.940 -0.032 -1.257
H -0.251 -2.130 -0.839
H 0.452 -2.240 0.769
H 1.708 -3.632 -0.846
H 1.938 -2.243 -1.898
H 3.062 -2.591 0.914
H 3.987 -2.622 -0.572
H 4.124 -0.473 0.698
H 1.998 1.755 -1.884
H 3.523 2.490 -1.387
H 1.610 2.244 0.464
H 3.265 1.830 0.884
H 1.199 0.555 2.491
H 1.658 -1.136 2.309
H 2.896 0.096 2.538
H -0.759 -0.446 -2.239
H -1.812 0.973 -2.408
H -3.998 -2.277 -0.535
H -4.426 -0.550 -0.538
H -1.893 -1.767 0.214